**Geometry (calculated, gas phase, Å, at the energy minimum)**

18
C6H10FN
H 2.314 -0.984 -1.040
C -1.384 0.738 -0.051
N 2.517 -1.781 1.992
F -0.835 3.008 -0.459
H -2.576 2.488 0.389
H 0.682 0.939 -0.590
H -2.008 0.113 0.593
C 0.060 0.260 -0.004
H -1.124 2.316 1.401
C -1.535 2.169 0.402
C 0.215 -1.156 -0.536
H -0.420 -1.841 0.029
H 1.749 -2.644 -0.925
H -1.780 0.649 -1.065
H 0.423 0.306 1.026
C 2.156 -1.728 0.895
C 1.661 -1.654 -0.480
H -0.115 -1.197 -1.575

Structure: N#CCCCCCF

34
C13H13N7S
H -0.366 1.106 -2.588
C -1.580 -0.338 -1.771
C -1.542 1.948 0.330
C 0.505 -1.757 -1.728
H 0.582 -1.644 -2.802
N 2.231 3.213 0.847
H -1.758 -0.707 -2.779
H -0.316 -1.346 2.966
H -3.398 2.012 1.051
C -0.661 -1.344 0.334
C -0.574 -1.192 -1.048
C 0.964 2.761 0.627
H 1.184 -2.293 2.985
N 1.538 2.006 -1.574
C 0.201 -2.198 2.530
C 1.480 -2.459 -1.031
C 2.719 2.467 -1.269
N -1.125 1.065 -1.916
N 0.100 2.925 1.656
C -0.701 1.695 -0.750
H 3.508 2.383 -2.003
N -2.866 1.572 0.316
S -0.764 -3.713 2.859
C 0.319 -2.036 1.044
H -0.790 -3.596 4.192
H 2.150 -3.142 0.892
H -1.503 -0.915 0.865
N 3.106 3.067 -0.095
H 2.312 -2.899 -1.563
C 0.611 2.155 -0.589
N -1.127 2.528 1.486
C 1.389 -2.596 0.350
H -2.526 -0.351 -1.233
H -3.303 1.623 -0.591

Structure: Nc1nnc2nncnc2c1NCc1cccc(CS)c1

24
C7H12O5
H -1.818 -0.981 -1.172
H 2.445 -2.648 -0.600
O -0.698 1.621 1.428
O 0.280 -1.797 0.377
H -0.299 -0.931 2.172
C -0.752 -1.373 1.287
C -1.274 0.979 0.317
H -0.135 3.198 -0.751
H 1.954 -1.349 -1.685
H -1.267 -2.290 1.554
H 3.306 -1.079 -0.563
O 1.533 -0.025 0.954
H -2.521 -0.290 1.444
H 0.776 2.420 -2.087
C -1.771 -0.433 0.662
H 1.296 2.252 -0.394
O -2.434 -1.026 -0.429
O -0.378 0.208 -1.778
C 2.348 -1.570 -0.693
H -2.168 1.556 0.057
C -0.387 1.078 -0.925
H 0.156 1.193 1.580
C 0.437 2.325 -1.060
C 1.372 -1.040 0.307

Structure: CC(=O)OC[C@H](O)[C@@H](O)C(C)=O

24
C8H13NO2
H 2.615 -1.551 -1.312
C -1.601 -0.559 1.261
C 0.558 -0.398 -0.091
O -0.440 2.734 -1.324
H 0.033 -0.924 -0.893
H -1.415 -1.631 1.263
H 1.807 -0.999 1.593
H -3.495 0.246 0.291
C 1.770 0.364 -0.681
H 1.687 0.747 -1.696
H -2.379 -0.607 -0.797
C 1.558 -1.357 0.593
H 3.639 -0.775 -0.091
H -1.785 2.059 0.579
H 2.071 1.175 -0.017
C -0.422 0.334 0.792
H -1.984 -0.258 2.233
O -1.273 0.982 -2.292
C 2.616 -0.903 -0.437
H 0.115 0.881 1.566
C -1.477 1.176 0.029
H 1.305 -2.414 0.644
N -1.047 1.672 -1.310
C -2.454 0.004 0.098

Structure: O=[N+]([O-])[C@H]1CC[C@H]1C1CCC1

14
C4H6FNOS
O -1.516 -1.124 0.042
S 1.114 0.929 -1.884
H -1.184 1.253 0.749
H 0.302 -1.371 -2.519
C 0.118 0.432 -0.707
N -0.360 -1.675 -1.829
C -0.111 1.198 0.559
F 1.899 0.472 1.596
H -0.887 -2.519 -1.951
H 0.310 1.074 2.665
C -0.669 -0.869 -0.798
C 0.521 0.511 1.757
H 0.164 -0.510 1.864
H 0.299 2.199 0.455

Structure: NC(=O)C(=S)CCF